**Bond dissociation enthalpy by substituent, calculated (isolated molecules, 298.15 K, ±2 kJ/mol)**

substituent: molecule; product; bond dissociation enthalpy (kJ/mol)
- vinyl: C=CCNC(=O)OCOC(C)=O; [CH2]C=C + CC(=O)OCOC([NH])=O; 345.9
- ethynyl: C#CCNC(=O)OCOC(C)=O; C#C[CH2] + CC(=O)OCOC([NH])=O; 350.1
- phenyl: CC(=O)OCOC(=O)NCc1ccccc1; CC(=O)OCOC([NH])=O + [CH2]c1ccccc1; 353.2
- cyano: CC(=O)OCOC(=O)NCC#N; CC(=O)OCOC([NH])=O + [CH2]C#N; 361.1
- formyl: CC(=O)OCOC(=O)NCC=O; CC(=O)OCOC([NH])=O + [CH2]C=O; 375.9
- methylthio: CSCNC(=O)OCOC(C)=O; [CH2]SC + CC(=O)OCOC([NH])=O; 380.1
- mercapto: CC(=O)OCOC(=O)NCS; CC(=O)OCOC([NH])=O + [CH2]S; 385.2
- dimethylamino: CC(=O)OCOC(=O)NCN(C)C; CC(=O)OCOC([NH])=O + [CH2]N(C)C; 386.8
- acetyl: CC(=O)CNC(=O)OCOC(C)=O; [CH2]C(C)=O + CC(=O)OCOC([NH])=O; 389.1
- carboxy: CC(=O)OCOC(=O)NCC(=O)O; CC(=O)OCOC([NH])=O + [CH2]C(=O)O; 389.8
- methoxycarbonyl: COC(=O)CNC(=O)OCOC(C)=O; [CH2]C(=O)OC + CC(=O)OCOC([NH])=O; 391.1
- amino: CC(=O)OCOC(=O)NCN; CC(=O)OCOC([NH])=O + [CH2]N; 394.5
- cyclopropyl: CC(=O)OCOC(=O)NCC1CC1; CC(=O)OCOC([NH])=O + [CH2]C1CC1; 399.5
- carbamoyl: CC(=O)OCOC(=O)NCC(N)=O; CC(=O)OCOC([NH])=O + [CH2]C(N)=O; 401.0
- H: CNC(=O)OCOC(C)=O; [CH3] + CC(=O)OCOC([NH])=O; 403.6
- chloro: CC(=O)OCOC(=O)NCCl; CC(=O)OCOC([NH])=O + [CH2]Cl; 404.0
- methyl: CCNC(=O)OCOC(C)=O; [CH2]C + CC(=O)OCOC([NH])=O; 406.1
- bromo: CC(=O)OCOC(=O)NCBr; CC(=O)OCOC([NH])=O + [CH2]Br; 408.4
- ethyl: CCCNC(=O)OCOC(C)=O; [CH2]CC + CC(=O)OCOC([NH])=O; 410.1
- methoxy: COCNC(=O)OCOC(C)=O; [CH2]OC + CC(=O)OCOC([NH])=O; 411.5
- trifluoromethyl: CC(=O)OCOC(=O)NCC(F)(F)F; CC(=O)OCOC([NH])=O + [CH2]C(F)(F)F; 411.7
- nitro: CC(=O)OCOC(=O)NC[N+](=O)[O-]; CC(=O)OCOC([NH])=O + [CH2][N+](=O)[O-]; 412.6
- isopropyl: CC(=O)OCOC(=O)NCC(C)C; CC(=O)OCOC([NH])=O + [CH2]C(C)C; 413.0
- hydroxymethyl: CC(=O)OCOC(=O)NCCO; CC(=O)OCOC([NH])=O + [CH2]CO; 415.7
- tert-butyl: CC(=O)OCOC(=O)NCC(C)(C)C; CC(=O)OCOC([NH])=O + [CH2]C(C)(C)C; 416.2
- hydroxy: CC(=O)OCOC(=O)NCO; CC(=O)OCOC([NH])=O + [CH2]O; 416.8
- aminomethyl: CC(=O)OCOC(=O)NCCN; CC(=O)OCOC([NH])=O + [CH2]CN; 417.1
- acetoxy: CC(=O)OCNC(=O)OCOC(C)=O; [CH2]OC(C)=O + CC(=O)OCOC([NH])=O; 419.0
- benzyl: CC(=O)OCOC(=O)NCCc1ccccc1; CC(=O)OCOC([NH])=O + [CH2]Cc1ccccc1; 419.7
- methylsulfonyl: CC(=O)OCOC(=O)NCS(C)(=O)=O; CC(=O)OCOC([NH])=O + [CH2]S(C)(=O)=O; 425.1
- fluoro: CC(=O)OCOC(=O)NCF; CC(=O)OCOC([NH])=O + [CH2]F; 431.2

- H: CNC(=O)OCSC; C[N]C(=O)OCSC + [H]; 447.3
- phenyl: CSCOC(=O)NCc1ccccc1; CSCOC(=O)[N]Cc1ccccc1 + [H]; 448.6
- methylthio: CSCNC(=O)OCSC; CSC[N]C(=O)OCSC + [H]; 449.9
- hydroxymethyl: CSCOC(=O)NCCO; CSCOC(=O)[N]CCO + [H]; 450.1
- tert-butyl: CSCOC(=O)NCC(C)(C)C; CSCOC(=O)[N]CC(C)(C)C + [H]; 452.2
- mercapto: CSCOC(=O)NCS; CSCOC(=O)[N]CS + [H]; 452.5
- methoxy: COCNC(=O)OCSC; COC[N]C(=O)OCSC + [H]; 452.7
- isopropyl: CSCOC(=O)NCC(C)C; CSCOC(=O)[N]CC(C)C + [H]; 452.7
- aminomethyl: CSCOC(=O)NCCN; CSCOC(=O)[N]CCN + [H]; 453.4
- cyclopropyl: CSCOC(=O)NCC1CC1; CSCOC(=O)[N]CC1CC1 + [H]; 454.0
- dimethylamino: CSCOC(=O)NCN(C)C; CSCOC(=O)[N]CN(C)C + [H]; 454.6
- amino: CSCOC(=O)NCN; CSCOC(=O)[N]CN + [H]; 454.7
- ethyl: CCCNC(=O)OCSC; CCC[N]C(=O)OCSC + [H]; 455.4
- methyl: CCNC(=O)OCSC; CC[N]C(=O)OCSC + [H]; 456.1
- methoxycarbonyl: COC(=O)CNC(=O)OCSC; COC(=O)C[N]C(=O)OCSC + [H]; 456.3
- benzyl: CSCOC(=O)NCCc1ccccc1; CSCOC(=O)[N]CCc1ccccc1 + [H]; 456.4
- ethynyl: C#CCNC(=O)OCSC; C#CC[N]C(=O)OCSC + [H]; 456.9
- acetyl: CSCOC(=O)NCC(C)=O; CSCOC(=O)[N]CC(C)=O + [H]; 457.4
- vinyl: C=CCNC(=O)OCSC; C=CC[N]C(=O)OCSC + [H]; 457.6
- carboxy: CSCOC(=O)NCC(=O)O; CSCOC(=O)[N]CC(=O)O + [H]; 457.9
- carbamoyl: CSCOC(=O)NCC(N)=O; CSCOC(=O)[N]CC(N)=O + [H]; 458.8
- hydroxy: CSCOC(=O)NCO; CSCOC(=O)[N]CO + [H]; 459.3
- bromo: CSCOC(=O)NCBr; CSCOC(=O)[N]CBr + [H]; 460.5
- cyano: CSCOC(=O)NCC#N; CSCOC(=O)[N]CC#N + [H]; 460.7
- acetamido: CSCOC(=O)NCNC(C)=O; CSCOC(=O)[N]CNC(C)=O + [H]; 460.9
- chloro: CSCOC(=O)NCCl; CSCOC(=O)[N]CCl + [H]; 460.9
- trifluoromethyl: CSCOC(=O)NCC(F)(F)F; CSCOC(=O)[N]CC(F)(F)F + [H]; 461.5
- fluoro: CSCOC(=O)NCF; CSCOC(=O)[N]CF + [H]; 461.7
- formyl: CSCOC(=O)NCC=O; CSCOC(=O)[N]CC=O + [H]; 462.4
- acetoxy: CSCOC(=O)NCOC(C)=O; CSCOC(=O)[N]COC(C)=O + [H]; 463.0
- methylsulfonyl: CSCOC(=O)NCS(C)(=O)=O; CSCOC(=O)[N]CS(C)(=O)=O + [H]; 465.4
- nitro: CSCOC(=O)NC[N+](=O)[O-]; CSCOC(=O)[N]C[N+](=O)[O-] + [H]; 466.4

- dimethylphosphino: CCCC(=S)OCP(C)C; CCC[C]=S + CP(C)C[O]; 368.4
- methylsulfonyl: CCCC(=S)OCS(C)(=O)=O; CCC[C]=S + CS(=O)(=O)C[O]; 395.0
- 4-(trifluoromethyl)phenyl: CCCC(=S)OCc1ccc(C(F)(F)F)cc1; CCC[C]=S + [O]Cc1ccc(C(F)(F)F)cc1; 399.7
- ethynyl: C#CCOC(=S)CCC; C#CC[O] + CCC[C]=S; 399.9
- 4-nitrophenyl: CCCC(=S)OCc1ccc([N+](=O)[O-])cc1; CCC[C]=S + [O]Cc1ccc([N+](=O)[O-])cc1; 399.9
- H: CCCC(=S)OC; CCC[C]=S + C[O]; 400.3
- carboxy: CCCC(=S)OCC(=O)O; CCC[C]=S + [O]CC(=O)O; 403.5
- benzyl: CCCC(=S)OCCc1ccccc1; CCC[C]=S + [O]CCc1ccccc1; 405.1